## Calculated reaction thermochemistry (gas phase, 298.15 K, from a machine-learned potential, ±3 kJ/mol)

{"reaction": "O=C1CC(O)C(=O)N1 → O=C1CC(=O)C(=O)N1 + [H][H] (hydrogen)", "reaction_enthalpy_kj_per_mol": 94, "gibbs_energy_of_reaction_kj_per_mol": 58}
{"reaction": "CC(=O)Nc1ccnc(C(=O)O)c1 + O (water) → CC(=O)O (acetic acid) + Nc1ccnc(C(=O)O)c1", "reaction_enthalpy_kj_per_mol": -1, "gibbs_energy_of_reaction_kj_per_mol": -7}
{"reaction": "CC(=O)OC=CC[SiH3] + ClCl (chlorine) → O=C(CCl)OC=CC[SiH3] + Cl (hydrogen chloride)", "reaction_enthalpy_kj_per_mol": -94, "gibbs_energy_of_reaction_kj_per_mol": -90}
{"reaction": "CC(=O)c1ccnc(C=O)c1 + NO (hydroxylamine) → CC(=O)c1ccnc(C=NO)c1 + O (water)", "reaction_enthalpy_kj_per_mol": -57, "gibbs_energy_of_reaction_kj_per_mol": -51}